**Electron affinities of radicals, computed (isolated molecules, 298.15 K, from a machine-learned potential, ±0.02 eV)**

| radical | anion | electron affinity (eV) |
| --- | --- | --- |
| C#CCC1[N]C1C(=C)C | C#CCC1[N-]C1C(=C)C | 1.409 |
| C#CC1NC1C[NH] | C#CC1NC1C[NH-] | 1.423 |
| C#CC1[N]C1CN | C#CC1[N-]C1CN | 1.516 |
| C#CC1[N]C1N(C)C | C#CC1[N-]C1N(C)C | 1.610 |
| C#CCC1N[C]1C(N)=O | C#CCC1N[C-]1C(N)=O | 1.618 |
| C#CCC1[N]C1C(N)=O | C#CCC1[N-]C1C(N)=O | 1.965 |
| [C]#CC1NC1N(C)C | [C-]#CC1NC1N(C)C | 2.997 |
| [C]#CC1NC1CN | [C-]#CC1NC1CN | 3.219 |
| C#CCC1NC1C([NH])=O | C#CCC1NC1C([NH-])=O | 3.253 |
| [C]#CCC1NC1C(=C)C | [C-]#CCC1NC1C(=C)C | 3.298 |
| [C]#CCC1NC1C(N)=O | [C-]#CCC1NC1C(N)=O | 3.496 |